**Conformers (computed, gas phase, atoms numbered as in the SMILES, hydrogens last, machine-learned potential, ±0.004 eV)**

C=C[C@@H]1CC[C@H](C(C)C)[C@@H](C(=O)c2ccccn2)O1

conformer,shape,energy above the lowest (eV)
1,C1-C2-C3-C4 122°; C5-C6-C7-C8 43°; C6-C10-C11-O12 107°; C10-C11-C13-C14 172°; C2 on C3 equatorial; C7 on C6 axial; C11 on C10 axial,0.000
2,C1-C2-C3-C4 139°; C5-C6-C7-C8 73°; C6-C10-C11-O12 15°; C10-C11-C13-C14 -160°; C2 on C3 axial; C7 on C6 equatorial; C11 on C10 equatorial,0.040
3,C1-C2-C3-C4 139°; C5-C6-C7-C8 -170°; C6-C10-C11-O12 30°; C10-C11-C13-C14 -170°; C2 on C3 axial; C7 on C6 equatorial; C11 on C10 equatorial,0.083
4,C1-C2-C3-C4 120°; C5-C6-C7-C8 -65°; C6-C10-C11-O12 107°; C10-C11-C13-C14 177°; C2 on C3 equatorial; C7 on C6 axial; C11 on C10 axial,0.090

C=C[C@@H]1CC[C@H](C(C)C)[C@H](C(=O)c2ccccn2)O1

conformer,shape,energy above the lowest (eV)
1,C1-C2-C3-C4 120°; C5-C6-C7-C8 37°; C6-C10-C11-O12 -111°; C10-C11-C13-C14 -172°; C2 on C3 equatorial; C7 on C6 axial; C11 on C10 equatorial,0.000
2,C1-C2-C3-C4 -111°; C5-C6-C7-C8 63°; C6-C10-C11-O12 -107°; C10-C11-C13-C14 -174°; C2 on C3 equatorial; C7 on C6 axial; C11 on C10 equatorial,0.043
3,C1-C2-C3-C4 120°; C5-C6-C7-C8 152°; C6-C10-C11-O12 -109°; C10-C11-C13-C14 -176°; C2 on C3 equatorial; C7 on C6 axial; C11 on C10 equatorial,0.070
4,C1-C2-C3-C4 -110°; C5-C6-C7-C8 152°; C6-C10-C11-O12 -108°; C10-C11-C13-C14 -175°; C2 on C3 equatorial; C7 on C6 axial; C11 on C10 equatorial,0.101
5,C1-C2-C3-C4 -12°; C5-C6-C7-C8 -83°; C6-C10-C11-O12 -109°; C10-C11-C13-C14 -175°; C2 on C3 equatorial; C7 on C6 axial; C11 on C10 equatorial,0.115

CCO[C@@H]1[C@@H](C)[C@@H](N(C)c2ccc3n[nH]nc3c2)CC[C@@H]1C(=O)O

conformer,shape,energy above the lowest (eV)
1,C1-C2-O3-C4 178°; C2-O3-C4-C5 -93°; C5-C7-N8-C9 -60°; C7-N8-C10-C11 59°; C20-C21-C22-O23 -161°; O3 on C4 axial; C6 on C5 axial; N8 on C7 equatorial; C22 on C21 equatorial,0.000
2,C1-C2-O3-C4 -166°; C2-O3-C4-C5 -72°; C5-C7-N8-C9 -60°; C7-N8-C10-C11 59°; C20-C21-C22-O23 93°; O3 on C4 axial; C6 on C5 axial; N8 on C7 equatorial; C22 on C21 equatorial; hydrogen bond O24-H···O3 1.75 Å,0.027
3,C1-C2-O3-C4 178°; C2-O3-C4-C5 -84°; C5-C7-N8-C9 -60°; C7-N8-C10-C11 60°; C20-C21-C22-O23 97°; O3 on C4 axial; C6 on C5 axial; N8 on C7 equatorial; C22 on C21 equatorial; hydrogen bond O24-H···O3 1.76 Å,0.028
4,C1-C2-O3-C4 173°; C2-O3-C4-C5 -163°; C5-C7-N8-C9 77°; C7-N8-C10-C11 55°; C20-C21-C22-O23 -48°; O3 on C4 equatorial; C6 on C5 equatorial; N8 on C7 axial; C22 on C21 axial,0.080
5,C1-C2-O3-C4 -175°; C2-O3-C4-C5 -148°; C5-C7-N8-C9 164°; C7-N8-C10-C11 139°; C20-C21-C22-O23 20°; O3 on C4 equatorial; C6 on C5 equatorial; N8 on C7 axial; C22 on C21 axial; hydrogen bond O24-H···O3 1.71 Å,0.081

CCO[C@@H]1[C@H](C)[C@@H](N(C)c2ccc3n[nH]nc3c2)CC[C@H]1C(=O)O

conformer,shape,energy above the lowest (eV)
1,C1-C2-O3-C4 -179°; C2-O3-C4-C5 -153°; C5-C7-N8-C9 72°; C7-N8-C10-C11 50°; C20-C21-C22-O23 -3°; O3 on C4 axial; C6 on C5 equatorial; N8 on C7 equatorial; C22 on C21 axial,0.000
2,C1-C2-O3-C4 179°; C2-O3-C4-C5 -152°; C5-C7-N8-C9 51°; C7-N8-C10-C11 -42°; C20-C21-C22-O23 133°; O3 on C4 axial; C6 on C5 equatorial; N8 on C7 equatorial; C22 on C21 axial,0.014
3,C1-C2-O3-C4 -72°; C2-O3-C4-C5 -125°; C5-C7-N8-C9 71°; C7-N8-C10-C11 51°; C20-C21-C22-O23 -5°; O3 on C4 axial; C6 on C5 equatorial; N8 on C7 equatorial; C22 on C21 axial,0.052
4,C1-C2-O3-C4 175°; C2-O3-C4-C5 -155°; C5-C7-N8-C9 56°; C7-N8-C10-C11 -178°; C20-C21-C22-O23 129°; O3 on C4 axial; C6 on C5 equatorial; N8 on C7 equatorial; C22 on C21 axial,0.067
5,C1-C2-O3-C4 82°; C2-O3-C4-C5 -147°; C5-C7-N8-C9 55°; C7-N8-C10-C11 178°; C20-C21-C22-O23 132°; O3 on C4 axial; C6 on C5 equatorial; N8 on C7 equatorial; C22 on C21 axial,0.099

N#CCC(O)(O)CCl

conformer,shape,energy above the lowest (eV)
1,C2-C3-C4-O5 -66°; C3-C4-O5-H11 167°; C3-C4-O6-H12 -174°; C3-C4-C7-Cl8 179°,0.000
2,C2-C3-C4-O5 68°; C3-C4-O5-H11 174°; C3-C4-O6-H12 66°; C3-C4-C7-Cl8 -170°,0.004
3,C2-C3-C4-O5 178°; C3-C4-O5-H11 -169°; C3-C4-O6-H12 -72°; C3-C4-C7-Cl8 168°,0.020
4,C2-C3-C4-O5 52°; C3-C4-O5-H11 -51°; C3-C4-O6-H12 164°; C3-C4-C7-Cl8 -59°,0.032
5,C2-C3-C4-O5 -179°; C3-C4-O5-H11 -176°; C3-C4-O6-H12 -61°; C3-C4-C7-Cl8 60°,0.062

CC(=O)[C@@H](B(O)O/C=N\O)S(=O)(=O)c1nnon1

conformer,shape,energy above the lowest (eV)
1,C1-C2-C4-B5 153°; C2-C4-B5-O6 14°; C4-B5-O6-H23 3°; C4-B5-O7-C8 -175°; B5-O7-C8-N9 177°; hydrogen bond O6-H···O3 1.88 Å,0.000
2,C1-C2-C4-B5 -40°; C2-C4-B5-O6 162°; C4-B5-O6-H23 -5°; C4-B5-O7-C8 -176°; B5-O7-C8-N9 -168°; hydrogen bond O6-H···O13 1.99 Å,0.066
3,C1-C2-C4-B5 140°; C2-C4-B5-O6 24°; C4-B5-O6-H23 -1°; C4-B5-O7-C8 167°; B5-O7-C8-N9 -67°; hydrogen bond O6-H···O3 1.93 Å,0.093
4,C1-C2-C4-B5 94°; C2-C4-B5-O6 101°; C4-B5-O6-H23 0°; C4-B5-O7-C8 177°; B5-O7-C8-N9 -170°; hydrogen bond O6-H···O13 1.92 Å,0.117
5,C1-C2-C4-B5 -178°; C2-C4-B5-O6 87°; C4-B5-O6-H23 165°; C4-B5-O7-C8 164°; B5-O7-C8-N9 52°; hydrogen bond O6-H···O10 1.86 Å,0.173